## Effects of one substituent, calculated (isolated molecules, 298.15 K, machine-learned potential, ±2 kJ/mol)

### Bond dissociation enthalpy

substituent: molecule; product; bond dissociation enthalpy (kJ/mol)
methyl: CCCNC(=O)CC; CCC[N]C(=O)CC + [H]; 445.4
H: CCCNC(C)=O; CCC[N]C(C)=O + [H]; 447.8
benzyl: CCCNC(=O)CCc1ccccc1; CCC[N]C(=O)CCc1ccccc1 + [H]; 448.6
tert-butyl: CCCNC(=O)CC(C)(C)C; CCC[N]C(=O)CC(C)(C)C + [H]; 449.8
hydroxy: CCCNC(=O)CO; CCC[N]C(=O)CO + [H]; 450.6
ethyl: CCCNC(=O)CCC; CCC[N]C(=O)CCC + [H]; 450.7
isopropyl: CCCNC(=O)CC(C)C; CCC[N]C(=O)CC(C)C + [H]; 450.7
acetoxy: CCCNC(=O)COC(C)=O; CCC[N]C(=O)COC(C)=O + [H]; 451.3
cyclopropyl: CCCNC(=O)CC1CC1; CCC[N]C(=O)CC1CC1 + [H]; 452.4
chloromethyl: CCCNC(=O)CCCl; CCC[N]C(=O)CCCl + [H]; 452.5
aminomethyl: CCCNC(=O)CCN; CCC[N]C(=O)CCN + [H]; 452.7
amino: CCCNC(=O)CN; CCC[N]C(=O)CN + [H]; 453.1
mercapto: CCCNC(=O)CS; CCC[N]C(=O)CS + [H]; 453.6
vinyl: C=CCC(=O)NCCC; C=CCC(=O)[N]CCC + [H]; 453.9
hydroxymethyl: CCCNC(=O)CCO; CCC[N]C(=O)CCO + [H]; 454.3
methoxycarbonyl: CCCNC(=O)CC(=O)OC; CCC[N]C(=O)CC(=O)OC + [H]; 454.7
2-hydroxyethyl: CCCNC(=O)CCCO; CCC[N]C(=O)CCCO + [H]; 455.6
methylthio: CCCNC(=O)CSC; CCC[N]C(=O)CSC + [H]; 455.7
phenyl: CCCNC(=O)Cc1ccccc1; CCC[N]C(=O)Cc1ccccc1 + [H]; 456.0
carbamoyl: CCCNC(=O)CC(N)=O; CCC[N]C(=O)CC(N)=O + [H]; 456.0
nitro: CCCNC(=O)C[N+](=O)[O-]; CCC[N]C(=O)C[N+](=O)[O-] + [H]; 456.1
nitrooxy: CCCNC(=O)CO[N+](=O)[O-]; CCC[N]C(=O)CO[N+](=O)[O-] + [H]; 456.2
trifluoromethyl: CCCNC(=O)CC(F)(F)F; CCC[N]C(=O)CC(F)(F)F + [H]; 456.5
acetamido: CCCNC(=O)CNC(C)=O; CCC[N]C(=O)CNC(C)=O + [H]; 457.3
ethynyl: C#CCC(=O)NCCC; C#CCC(=O)[N]CCC + [H]; 457.9
bromo: CCCNC(=O)CBr; CCC[N]C(=O)CBr + [H]; 458.8
peroxycarboxy: CCCNC(=O)CC(=O)OO; CCC[N]C(=O)CC(=O)OO + [H]; 459.1
chloro: CCCNC(=O)CCl; CCC[N]C(=O)CCl + [H]; 459.2
carboxy: CCCNC(=O)CC(=O)O; CCC[N]C(=O)CC(=O)O + [H]; 459.6
formyl: CCCNC(=O)CC=O; CCC[N]C(=O)CC=O + [H]; 459.9
cyano: CCCNC(=O)CC#N; CCC[N]C(=O)CC#N + [H]; 460.6
acetyl: CCCNC(=O)CC(C)=O; CCC[N]C(=O)CC(C)=O + [H]; 461.5
methoxy: CCCNC(=O)COC; CCC[N]C(=O)COC + [H]; 461.8
phosphono: CCCNC(=O)CP(=O)(O)O; CCC[N]C(=O)CP(=O)(O)O + [H]; 462.9
dimethylamino: CCCNC(=O)CN(C)C; CCC[N]C(=O)CN(C)C + [H]; 463.0
methylsulfonyl: CCCNC(=O)CS(C)(=O)=O; CCC[N]C(=O)CS(C)(=O)=O + [H]; 463.0
fluoro: CCCNC(=O)CF; CCC[N]C(=O)CF + [H]; 465.0
methylsulfinyl: CCCNC(=O)CS(C)=O; CCC[N]C(=O)CS(C)=O + [H]; 474.0

### Deprotonation enthalpy

substituent: molecule; product; deprotonation enthalpy (kJ/mol)
cyano: N#CCC(=O)Nc1cccc(-c2ccccc2)c1; N#CCC(=O)[N-]c1cccc(-c2ccccc2)c1; 1405.8
hydroxy: O=C(CO)Nc1cccc(-c2ccccc2)c1; O=C(CO)[N-]c1cccc(-c2ccccc2)c1; 1411.3
hydroxymethyl: O=C(CCO)Nc1cccc(-c2ccccc2)c1; O=C(CCO)[N-]c1cccc(-c2ccccc2)c1; 1417.3
formyl: O=CCC(=O)Nc1cccc(-c2ccccc2)c1; O=CCC(=O)[N-]c1cccc(-c2ccccc2)c1; 1419.4
mercapto: O=C(CS)Nc1cccc(-c2ccccc2)c1; O=C(CS)[N-]c1cccc(-c2ccccc2)c1; 1422.0
bromo: O=C(CBr)Nc1cccc(-c2ccccc2)c1; O=C(CBr)[N-]c1cccc(-c2ccccc2)c1; 1424.2
chloro: O=C(CCl)Nc1cccc(-c2ccccc2)c1; O=C(CCl)[N-]c1cccc(-c2ccccc2)c1; 1430.6
fluoro: O=C(CF)Nc1cccc(-c2ccccc2)c1; O=C(CF)[N-]c1cccc(-c2ccccc2)c1; 1436.5
methylthio: CSCC(=O)Nc1cccc(-c2ccccc2)c1; CSCC(=O)[N-]c1cccc(-c2ccccc2)c1; 1440.0
ethynyl: C#CCC(=O)Nc1cccc(-c2ccccc2)c1; C#CCC(=O)[N-]c1cccc(-c2ccccc2)c1; 1440.8
vinyl: C=CCC(=O)Nc1cccc(-c2ccccc2)c1; C=CCC(=O)[N-]c1cccc(-c2ccccc2)c1; 1441.3
amino: NCC(=O)Nc1cccc(-c2ccccc2)c1; NCC(=O)[N-]c1cccc(-c2ccccc2)c1; 1443.1
ethyl: CCCC(=O)Nc1cccc(-c2ccccc2)c1; CCCC(=O)[N-]c1cccc(-c2ccccc2)c1; 1445.4
aminomethyl: NCCC(=O)Nc1cccc(-c2ccccc2)c1; NCCC(=O)[N-]c1cccc(-c2ccccc2)c1; 1446.1
methoxy: COCC(=O)Nc1cccc(-c2ccccc2)c1; COCC(=O)[N-]c1cccc(-c2ccccc2)c1; 1447.4
methyl: CCC(=O)Nc1cccc(-c2ccccc2)c1; CCC(=O)[N-]c1cccc(-c2ccccc2)c1; 1447.6
H: CC(=O)Nc1cccc(-c2ccccc2)c1; CC(=O)[N-]c1cccc(-c2ccccc2)c1; 1448.1

### Proton affinity

substituent: molecule; product; proton affinity (kJ/mol)
nitro: CSc1cnccc1[N+](=O)[O-]; CSc1c[nH+]ccc1[N+](=O)[O-]; 882.7
cyano: CSc1cnccc1C#N; CSc1c[nH+]ccc1C#N; 892.1
trifluoromethyl: CSc1cnccc1C(F)(F)F; CSc1c[nH+]ccc1C(F)(F)F; 896.6
formyl: CSc1cnccc1C=O; CSc1c[nH+]ccc1C=O; 909.0
methylsulfonyl: CSc1cnccc1S(C)(=O)=O; CSc1c[nH+]ccc1S(C)(=O)=O; 909.8
carboxy: CSc1cnccc1C(=O)O; CSc1c[nH+]ccc1C(=O)O; 917.6
chloro: CSc1cnccc1Cl; CSc1c[nH+]ccc1Cl; 920.6
bromo: CSc1cnccc1Br; CSc1c[nH+]ccc1Br; 921.5
fluoro: CSc1cnccc1F; CSc1c[nH+]ccc1F; 921.9
carbamoyl: CSc1cnccc1C(N)=O; CSc1c[nH+]ccc1C(N)=O; 922.1
methoxycarbonyl: COC(=O)c1ccncc1SC; COC(=O)c1cc[nH+]cc1SC; 924.7
acetyl: CSc1cnccc1C(C)=O; CSc1c[nH+]ccc1C(C)=O; 931.7
ethynyl: C#Cc1ccncc1SC; C#Cc1cc[nH+]cc1SC; 932.6
acetoxy: CSc1cnccc1OC(C)=O; CSc1c[nH+]ccc1OC(C)=O; 937.5
H: CSc1cccnc1 (3-methylthiopyridine); CSc1ccc[nH+]c1; 941.2
mercapto: CSc1cnccc1S; CSc1c[nH+]ccc1S; 943.0
vinyl: C=Cc1ccncc1SC; C=Cc1cc[nH+]cc1SC; 946.8
hydroxy: CSc1cnccc1O; CSc1c[nH+]ccc1O; 947.4
methyl: CSc1cnccc1C; CSc1c[nH+]ccc1C; 948.2
ethyl: CCc1ccncc1SC; CCc1cc[nH+]cc1SC; 948.8
tert-butyl: CSc1cnccc1C(C)(C)C; CSc1c[nH+]ccc1C(C)(C)C; 951.8
isopropyl: CSc1cnccc1C(C)C; CSc1c[nH+]ccc1C(C)C; 952.1
phenyl: CSc1cnccc1-c1ccccc1; CSc1c[nH+]ccc1-c1ccccc1; 953.6
methylthio: CSc1ccncc1SC; CSc1cc[nH+]cc1SC; 958.5
benzyl: CSc1cnccc1Cc1ccccc1; CSc1c[nH+]ccc1Cc1ccccc1; 959.2
hydroxymethyl: CSc1cnccc1CO; CSc1c[nH+]ccc1CO; 960.8
acetamido: CSc1cnccc1NC(C)=O; CSc1c[nH+]ccc1NC(C)=O; 962.9
cyclopropyl: CSc1cnccc1C1CC1; CSc1c[nH+]ccc1C1CC1; 967.2
aminomethyl: CSc1cnccc1CN; CSc1c[nH+]ccc1CN; 971.4
methoxy: COc1ccncc1SC; COc1cc[nH+]cc1SC; 971.4
amino: CSc1cnccc1N; CSc1c[nH+]ccc1N; 980.0
dimethylamino: CSc1cnccc1N(C)C; CSc1c[nH+]ccc1N(C)C; 989.7